Bond dissociation enthalpies (calculated, gas phase, 298.15 K, ±0.5 kcal/mol)

**C#CCC(C)C(N)=O**

bond: radicals formed | bond dissociation enthalpy (kcal/mol)
C-H: [C]#CCC(C)C(N)=O + hydrogen atom, [H] | 133.1
C-C: [C]#C + [CH2]C(C)C(N)=O | 126.1
N-H: C#CCC(C)C([NH])=O + hydrogen atom, [H] | 112.3
C-H: C#CCC([CH2])C(N)=O + hydrogen atom, [H] | 102.6
C-N: C#CCC(C)[C]=O + amino radical, [NH2] | 98.8
C-H: C#CC[C](C)C(N)=O + hydrogen atom, [H] | 92.8
C-H: C#C[CH]C(C)C(N)=O + hydrogen atom, [H] | 88.9
C-C: C#CC[CH]C + N[C]=O | 86.7
C-C: C#CC[CH]C(N)=O + methyl radical, [CH3] | 84.9
C-C: C#C[CH2] + C[CH]C(N)=O | 72.1

**C#CCC(C)C1CC1**

C-H: [C]#CCC(C)C1CC1 + hydrogen atom, [H] | 133.1
C-C: [C]#C + [CH2]C(C)C1CC1 | 125.9
C-H: C#CCC(C)C1[CH]C1 + hydrogen atom, [H] | 108.8
C-H: C#CCC(C)[C]1CC1 + hydrogen atom, [H] | 106.5
C-H: C#CCC([CH2])C1CC1 + hydrogen atom, [H] | 101.9
C-C: C#CC[CH]C + [CH]1CC1 | 98.7
C-H: C#CC[C](C)C1CC1 + hydrogen atom, [H] | 97.1
C-H: C#C[CH]C(C)C1CC1 + hydrogen atom, [H] | 90.0
C-C: C#CC[CH]C1CC1 + methyl radical, [CH3] | 88.8
C-C: C#C[CH2] + C[CH]C1CC1 | 76.4

**C#CCC(C)C=C**

C-H: [C]#CCC(C)C=C + hydrogen atom, [H] | 133.2
C-C: [C]#C + [CH2]C(C)C=C | 125.7
C-H: [CH]=CC(C)CC#C + hydrogen atom, [H] | 110.8
C-H: C#CCC(C)[C]=C + hydrogen atom, [H] | 108.0
C-H: C#CCC([CH2])C=C + hydrogen atom, [H] | 102.1
C-C: C#CC[CH]C + vinyl radical, [CH]=C | 99.9
C-H: C#C[CH]C(C)C=C + hydrogen atom, [H] | 89.5
C-H: C#CC[C](C)C=C + hydrogen atom, [H] | 84.2
C-C: C#CC[CH]C=C + methyl radical, [CH3] | 76.0
C-C: C#C[CH2] + C=C[CH]C | 63.1

**C#CCC(C)NC(C)=O**

C-H: [C]#CCC(C)NC(C)=O + hydrogen atom, [H] | 132.9
C-C: [C]#C + [CH2]C(C)NC(C)=O | 126.7
N-H: C#CCC(C)[N]C(C)=O + hydrogen atom, [H] | 108.1
C-H: C#CCC([CH2])NC(C)=O + hydrogen atom, [H] | 102.6
C-H: C#CCC(C)NC([CH2])=O + hydrogen atom, [H] | 98.7
C-N: C#CC[CH]C + CC([NH])=O | 97.6
C-N: C#CCC(C)[NH] + acetyl radical, C[C]=O | 97.3
C-H: C#CC[C](C)NC(C)=O + hydrogen atom, [H] | 96.4
C-H: C#C[CH]C(C)NC(C)=O + hydrogen atom, [H] | 90.4
C-C: C#CCC(C)N[C]=O + methyl radical, [CH3] | 88.6
C-C: C#CC[CH]NC(C)=O + methyl radical, [CH3] | 85.1
C-C: C#C[CH2] + C[CH]NC(C)=O | 73.8